Electron affinities of radicals, computed (isolated molecules, 298.15 K, machine-learned potential, ±3 kJ/mol)

radical: anion; electron affinity (kJ/mol)
[CH2]S(=O)(=O)c1cccc(P(C)(C)=O)c1: [CH2-]S(=O)(=O)c1cccc(P(C)(C)=O)c1; 255
[C]#CCNS(=O)(=O)c1cccc(Br)c1: [C-]#CCNS(=O)(=O)c1cccc(Br)c1; 362
C#CC[N]S(=O)(=O)c1cccc(Br)c1: C#CC[N-]S(=O)(=O)c1cccc(Br)c1; 340
[C]#CCNS(=O)(=O)c1cccc(C#C)c1: [C-]#CCNS(=O)(=O)c1cccc(C#C)c1; 357
C#CC[N]S(=O)(=O)c1cccc(C#C)c1: C#CC[N-]S(=O)(=O)c1cccc(C#C)c1; 333
[C]#Cc1cccc(S(=O)(=O)NCC#C)c1: [C-]#Cc1cccc(S(=O)(=O)NCC#C)c1; 355
[C]#CCNS(=O)(=O)c1cccc(C#N)c1: [C-]#CCNS(=O)(=O)c1cccc(C#N)c1; 376
C#CC[N]S(=O)(=O)c1cccc(C#N)c1: C#CC[N-]S(=O)(=O)c1cccc(C#N)c1; 360
[C]#CCNS(=O)(=O)c1cccc(C(=O)O)c1: [C-]#CCNS(=O)(=O)c1cccc(C(=O)O)c1; 363
C#CC[N]S(=O)(=O)c1cccc(C(=O)O)c1: C#CC[N-]S(=O)(=O)c1cccc(C(=O)O)c1; 341
C#CCNS(=O)(=O)c1cccc(C([O])=O)c1: C#CCNS(=O)(=O)c1cccc(C(=O)[O-])c1; 392
[C]#CCNS(=O)(=O)c1cccc(C(=O)OC)c1: [C-]#CCNS(=O)(=O)c1cccc(C(=O)OC)c1; 364
C#CC[N]S(=O)(=O)c1cccc(C(=O)OC)c1: C#CC[N-]S(=O)(=O)c1cccc(C(=O)OC)c1; 336
[C]#CCNS(=O)(=O)c1cccc(C(C)(C)C)c1: [C-]#CCNS(=O)(=O)c1cccc(C(C)(C)C)c1; 358
C#CC[N]S(=O)(=O)c1cccc(C(C)(C)C)c1: C#CC[N-]S(=O)(=O)c1cccc(C(C)(C)C)c1; 320
[C]#CCNS(=O)(=O)c1cccc(C(C)=O)c1: [C-]#CCNS(=O)(=O)c1cccc(C(C)=O)c1; 378
C#CC[N]S(=O)(=O)c1cccc(C(C)=O)c1: C#CC[N-]S(=O)(=O)c1cccc(C(C)=O)c1; 348
C#CCNS(=O)(=O)c1cccc(C([CH2])=O)c1: C#CCNS(=O)(=O)c1cccc(C([CH2-])=O)c1; 249